Geometry (calculated, gas phase, Å, at the energy minimum):

O=S(=O)(Nc1cccc2c1CCOC2)[C@@H]1CCCN1, C13H18N2O3S:

37
O=S(=O)(Nc1cccc2c1CCOC2)[C@@H]1CCCN1 C13H18N2O3S
C 2.93 -0.28 -1.92
H 2.83 -2.38 -2.31
H 3.50 2.21 -0.53
H -0.09 -1.99 0.91
H -1.14 -2.73 2.90
O 2.09 3.31 -1.54
C -1.04 -1.52 1.14
H 0.52 4.13 -0.57
S -1.95 -1.59 -0.43
C 2.27 -1.49 -2.05
H -1.66 0.43 -1.21
C 0.84 0.82 -1.40
H -0.63 1.87 -0.23
C -1.56 0.02 2.89
H -2.88 -1.37 3.93
C 0.18 -0.42 -1.55
H 4.00 -0.22 -2.08
H 0.37 -2.50 -2.01
C -2.58 -1.11 2.92
H -2.50 -3.01 1.81
N -1.23 -0.46 -1.39
O -3.28 -1.11 -0.24
H 1.44 2.95 0.38
O -1.71 -2.89 -0.97
N -0.92 -0.14 1.57
C -1.84 -2.25 2.22
C 1.03 3.17 -0.62
C 0.90 -1.57 -1.88
C 2.21 0.88 -1.61
C 0.08 2.07 -1.05
C 2.94 2.19 -1.48
H -2.01 1.00 2.97
H 3.66 2.30 -2.29
H -3.46 -0.83 2.35
H -0.50 2.42 -1.91
H 0.04 0.17 1.55
H -0.83 -0.10 3.70

Rotational constants (GHz): 0.598, 0.248, 0.210

CS(=O)(=O)[C@@H]1CC[C@@H](CO)CN1, C7H15NO3S:

27
CS(=O)(=O)[C@@H]1CC[C@@H](CO)CN1 C7H15NO3S
O 1.82 -0.87 3.43
H 0.45 1.42 -0.96
H 0.19 2.23 1.35
C -1.00 -0.15 -0.82
H -0.02 -0.06 3.50
H 1.00 -0.62 -2.88
H 0.11 -0.25 -4.39
O -2.23 0.72 -2.95
H -1.22 1.98 -0.72
H 0.50 1.07 -3.25
C 0.71 0.13 1.49
O -1.63 -1.69 -2.81
S -1.30 -0.31 -2.58
H 2.70 -0.65 3.11
C 0.14 -1.20 1.02
H 1.27 1.13 3.31
N -0.06 -1.18 -0.43
C -0.49 1.23 -0.43
H -0.80 -1.38 1.56
H 0.82 -2.01 1.27
H -1.17 1.16 1.61
H -0.40 -2.08 -0.74
H 1.68 0.28 0.99
C -0.23 1.26 1.07
H -2.01 -0.30 -0.41
C 0.25 0.01 -3.35
C 0.93 0.14 2.99

Rotational constants (GHz): 2.076, 0.400, 0.373

CC(=O)Nc1ccc(P(C)C)cc1, C10H14NOP:

27
CC(=O)Nc1ccc(P(C)C)cc1 C10H14NOP
P 2.70 -0.57 -1.93
N -2.63 0.66 0.65
H -4.50 2.20 2.18
C -0.28 -0.04 0.92
C -3.04 0.66 1.96
H -2.03 0.79 -1.86
C 1.12 -0.21 -1.07
C 3.08 -2.23 -1.23
C -4.47 1.11 2.15
H 3.68 1.49 -1.10
C 0.94 -0.32 0.31
H 1.76 -0.63 0.94
H -4.83 0.72 3.09
H 4.89 0.21 -1.24
H 2.36 -2.95 -1.61
H 4.07 -2.54 -1.57
H -3.32 0.93 -0.03
C -1.19 0.48 -1.25
H -5.12 0.77 1.34
C 0.03 0.20 -1.84
H 3.78 0.23 0.15
C -1.36 0.36 0.13
C 3.87 0.43 -0.92
H 0.14 0.29 -2.91
H -0.40 -0.14 1.99
H 3.05 -2.25 -0.14
O -2.32 0.36 2.90

Rotational constants (GHz): 2.068, 0.287, 0.270

C#Cc1cnc(N)c(C(=O)O[C@@]2(NN)C[C@@H]2C(N)=O)c1, C12H13N5O3:

33
C#Cc1cnc(N)c(C(=O)O[C@@]2(NN)C[C@@H]2C(N)=O)c1 C12H13N5O3
C -4.19 1.16 -1.04
C -1.95 1.57 -1.71
N 1.76 -2.50 -0.58
N -2.24 -0.72 1.15
O 3.13 -1.93 3.71
N 4.15 -1.87 1.69
H 3.53 0.77 0.95
H 2.14 -3.10 0.14
O 0.75 1.07 -1.30
H -3.02 -0.98 1.73
C -4.19 3.35 -3.85
N 2.34 -1.21 -0.39
H 0.76 -2.46 -0.45
C 1.73 -0.42 0.61
H 2.31 -0.71 -1.27
C -3.30 1.80 -1.92
O 0.31 -0.23 0.48
C -3.78 2.64 -2.97
C 2.49 0.67 1.25
H 4.83 -2.54 2.01
H -1.30 -0.84 1.48
C -2.50 0.14 0.14
N -3.82 0.37 -0.06
C 2.13 -0.58 2.05
C -1.52 0.74 -0.68
H 1.33 -0.45 2.77
H -5.25 1.31 -1.16
H -1.20 2.03 -2.34
H 1.97 1.58 1.49
C 3.17 -1.53 2.56
C -0.06 0.57 -0.56
H 4.04 -1.68 0.70
H -4.55 3.97 -4.63

Rotational constants (GHz): 0.900, 0.156, 0.145

C#Cc1cnc(N)c(C(=O)O[C@@]2(NN)C[C@H]2C(N)=O)c1, C12H13N5O3:

33
C#Cc1cnc(N)c(C(=O)O[C@@]2(NN)C[C@H]2C(N)=O)c1 C12H13N5O3
N -0.50 2.14 1.21
H -2.73 -0.84 -1.75
C 0.73 0.74 -2.85
H 3.69 1.19 -1.46
N -1.06 -1.00 -2.86
C 1.74 1.33 -1.93
C -0.10 -0.27 1.35
C -0.44 0.06 4.03
N -0.57 1.13 3.25
H -0.58 -1.81 -2.50
C 0.18 -3.22 5.24
H 0.29 -4.03 5.92
C 0.06 -0.52 -0.10
C 0.08 -1.35 2.19
H 1.10 0.20 -3.71
H -0.60 0.22 5.09
N -2.46 -1.18 -2.66
C -0.61 1.45 -2.99
N 3.01 0.92 -2.14
H -0.71 2.34 -2.39
H 3.19 0.11 -2.69
C 0.06 -2.31 4.47
H -1.07 1.44 -3.96
H 0.34 -2.31 1.76
H -0.50 2.97 1.77
C -0.53 0.17 -2.26
H -0.06 2.19 0.30
O -0.71 0.30 -0.85
C -0.39 1.00 1.93
O 1.45 2.15 -1.07
C -0.09 -1.21 3.57
O 0.76 -1.38 -0.57
H -2.94 -0.62 -3.35

Rotational constants (GHz): 0.599, 0.211, 0.195